Calculated positions (Å), relaxed molecules. Atoms in the order of the SMILES, hydrogens last

atom x y z
C1 1.561 -1.463 2.398
O2 0.959 -1.925 1.198
C3 -0.245 -1.263 0.867
C4 0.012 -0.078 -0.060
O5 0.900 -0.476 -1.068
O6 0.589 0.923 0.760
C7 0.943 2.115 0.078
C8 -1.267 0.402 -0.695
C9 -1.267 0.976 -2.084
C10 -1.877 -0.372 -1.829
H11 2.431 -2.091 2.570
H12 0.870 -1.575 3.236
H13 1.862 -0.419 2.319
H14 -0.769 -0.924 1.764
H15 -0.864 -1.983 0.334
H16 1.510 -1.089 -0.639
H17 0.058 2.680 -0.220
H18 1.544 1.898 -0.804
H19 1.527 2.706 0.778
H20 -1.949 0.847 0.017
H21 -0.324 0.993 -2.604
H22 -1.927 1.808 -2.277
H23 -2.952 -0.461 -1.853
H24 -1.326 -1.230 -2.184

Bonds of each atom but hydrogen, with their lengths:
C1: O2 1.420, H11 1.087, H12 1.092, H13 1.089
O2: C1 1.420, C3 1.413
C3: O2 1.413, C4 1.526, H14 1.093, H15 1.089
C4: C3 1.526, O5 1.401, O6 1.417, C8 1.506
O5: C4 1.401, H16 0.965
O6: C4 1.417, C7 1.418
C7: O6 1.418, H17 1.091, H18 1.089, H19 1.086
C8: C4 1.506, C9 1.503, C10 1.502, H20 1.082
C9: C8 1.503, C10 1.501, H21 1.077, H22 1.079
C10: C8 1.502, C9 1.501, H23 1.079, H24 1.080

SMILES: COC[C@](O)(OC)C1CC1

---

atom x y z
O1 0.594 -0.731 -2.409
N2 0.974 0.139 -1.642
O3 1.294 1.272 -1.942
C4 0.995 -0.212 -0.150
O5 1.002 -1.580 -0.012
C6 -0.179 0.491 0.464
C7 -1.100 -0.178 1.157
S8 -2.511 0.476 1.943
H9 1.940 0.199 0.200
H10 0.546 -1.938 -0.786
H11 -0.220 1.564 0.325
H12 -1.001 -1.248 1.287
H13 -2.333 1.747 1.566

Bonds of each atom but hydrogen, with their lengths:
O1: N2 1.220
N2: O1 1.220, O3 1.215, C4 1.533
O3: N2 1.215
C4: N2 1.533, O5 1.375, C6 1.500, H9 1.088
O5: C4 1.375, H10 0.967
C6: C4 1.500, C7 1.333, H11 1.083
C7: C6 1.333, S8 1.743, H12 1.082
S8: C7 1.743, H13 1.338

Double bonds: O1=N2, C6=C7

SMILES: O=[N+]([O-])[C@H](O)/C=C/S

---

atom x y z
C1 0.391 0.344 2.697
O2 0.501 -0.879 1.993
C3 0.861 -0.700 0.659
C4 -0.286 -0.234 -0.215
O5 -1.395 0.013 0.195
C6 0.033 -0.086 -1.710
C7 -1.100 0.312 -2.603
O8 1.164 -0.296 -2.089
H9 -0.400 0.971 2.286
H10 1.340 0.886 2.671
H11 0.149 0.092 3.726
H12 1.210 -1.657 0.268
H13 1.693 0.005 0.542
H14 -0.744 0.393 -3.624
H15 -1.899 -0.423 -2.532
H16 -1.519 1.259 -2.265

Bonds of each atom but hydrogen, with their lengths:
C1: O2 1.415, H9 1.090, H10 1.093, H11 1.087
O2: C1 1.415, C3 1.393
C3: O2 1.393, C4 1.515, H12 1.091, H13 1.097
C4: C3 1.515, O5 1.208, C6 1.536
O5: C4 1.208
C6: C4 1.536, C7 1.497, O8 1.211
C7: C6 1.497, H14 1.084, H15 1.088, H16 1.089
O8: C6 1.211

Double bonds: C4=O5, C6=O8

SMILES: COCC(=O)C(C)=O

---

atom x y z
C1 -0.192 -1.555 -2.581
O2 -0.545 -1.397 -1.222
C3 0.576 -1.464 -0.372
C4 1.048 -2.900 -0.232
O5 2.175 -3.207 0.066
C6 0.162 -0.942 1.003
C7 -0.138 0.531 0.985
C8 0.846 1.450 1.348
C9 0.591 2.817 1.306
C10 -0.654 3.280 0.897
C11 -1.641 2.370 0.533
C12 -1.384 1.005 0.577
H13 -1.109 -1.499 -3.158
H14 0.286 -2.523 -2.765
H15 0.490 -0.763 -2.900
H16 1.404 -0.862 -0.763
H17 0.258 -3.659 -0.390
H18 -0.712 -1.509 1.329
H19 0.976 -1.149 1.700
H20 1.815 1.093 1.671
H21 1.363 3.517 1.597
H22 -0.855 4.341 0.867
H23 -2.612 2.724 0.216
H24 -2.149 0.298 0.286

Bonds of each atom but hydrogen, with their lengths:
C1: O2 1.413, H13 1.085, H14 1.095, H15 1.093
O2: C1 1.413, C3 1.408
C3: O2 1.408, C4 1.518, C6 1.528, H16 1.096
C4: C3 1.518, O5 1.205, H17 1.107
O5: C4 1.205
C6: C3 1.528, C7 1.503, H18 1.092, H19 1.091
C7: C6 1.503, C8 1.394, C12 1.394
C8: C7 1.394, C9 1.391, H20 1.082
C9: C8 1.391, C10 1.390, H21 1.082
C10: C9 1.390, C11 1.391, H22 1.080
C11: C10 1.391, C12 1.390, H23 1.081
C12: C7 1.394, C11 1.390, H24 1.082

Double bond: C4=O5
Aromatic bonds: C7:C8, C7:C12, C8:C9, C9:C10, C10:C11, C11:C12

SMILES: CO[C@H](C=O)Cc1ccccc1